Geometry and vibrations (calculated, isolated molecules, Å, at the energy minimum)

C=C(C)c1nccc(C(F)(F)F)n1, C8H7F3N2

20
C=C(C)c1nccc(C(F)(F)F)n1
C 0.76 1.13 -1.92
F -3.39 0.01 -0.43
F -3.09 -0.19 -2.56
H 3.07 0.87 0.98
C 0.64 0.20 0.15
H -1.01 0.92 -3.16
H 1.34 1.69 -2.65
N 1.35 0.89 -0.76
N -0.61 -0.25 -0.03
H -0.48 -0.32 2.69
H 0.14 -1.82 2.04
C -0.54 0.71 -2.21
C 2.51 0.32 1.71
C -1.17 0.02 -1.20
H 2.97 0.11 2.67
C 1.26 -0.09 1.46
C -2.58 -0.50 -1.36
F -2.62 -1.83 -1.24
H 1.01 -1.02 3.37
C 0.44 -0.86 2.45

Frequencies (harmonic, cm-1): 28, 49, 123, 126, 141, 205, 242, 315, 318, 368, 386, 398, 486, 505, 549, 558, 600, 668, 677, 754, 759, 836, 860, 874, 958, 959, 1006, 1008, 1024, 1074, 1109, 1152, 1199, 1214, 1219, 1237, 1353, 1377, 1406, 1433, 1449, 1481, 1483, 1498, 1617, 1627, 1686, 3049, 3116, 3140, 3161, 3179, 3240, 3260
Zero-point energy: 89.4 kcal/mol
Entropy at 298.15 K (vibrations below 60 cm^-1 counted as 60): 442.5 J/(mol K)
Rotational constants (GHz): 1.500, 0.529, 0.421

CCN1CCN(F)CC1, C6H13FN2

22
CCN1CCN(F)CC1
C 0.68 -0.45 0.71
H 1.50 3.46 0.40
H -2.50 -1.68 -0.97
C 0.10 1.85 0.21
H 1.08 -1.97 -0.77
H -0.97 -1.46 -1.85
C 0.59 -1.88 0.21
H -1.85 0.72 -1.10
H 1.73 -0.18 0.79
F -0.84 -3.53 -0.47
N 0.02 0.46 -0.23
N -0.82 -2.22 0.11
H 2.15 1.92 0.92
H 0.23 -0.38 1.71
H -0.52 2.43 -0.47
C -1.46 -1.37 -0.88
C 1.51 2.40 0.18
C -1.37 0.06 -0.38
H 1.05 -2.56 0.92
H -0.33 1.96 1.22
H -1.92 0.14 0.57
H 1.95 2.26 -0.80

Frequencies (harmonic, cm-1): 76, 113, 210, 230, 263, 290, 342, 372, 391, 461, 479, 516, 617, 793, 813, 836, 868, 952, 958, 968, 1053, 1067, 1089, 1110, 1127, 1160, 1178, 1192, 1214, 1261, 1298, 1305, 1319, 1345, 1359, 1379, 1393, 1402, 1420, 1437, 1490, 1500, 1500, 1502, 1508, 1521, 1523, 2930, 2941, 2946, 3020, 3023, 3049, 3066, 3089, 3110, 3118, 3120, 3125, 3132
Zero-point energy: 122.8 kcal/mol
Entropy at 298.15 K (vibrations below 60 cm^-1 counted as 60): 383.2 J/(mol K)
Rotational constants (GHz): 4.094, 0.915, 0.794

CC(=O)Oc1cccc(/C=C/N(C)C)c1, C12H15NO2

30
CC(=O)Oc1cccc(/C=C/N(C)C)c1
C 0.93 -0.46 -0.39
C -0.02 1.21 1.23
C 2.96 1.31 -1.06
H 3.61 -0.22 -2.45
C -1.92 2.01 3.21
H 0.17 -1.18 -0.12
C 0.76 -2.46 -2.60
H 3.75 2.00 -1.32
C 0.96 -3.85 -3.12
H 0.14 -4.11 -3.78
N -2.20 0.93 2.28
C 1.86 -0.78 -1.35
C 2.02 1.66 -0.11
H 1.91 -3.92 -3.64
C 2.88 0.08 -1.71
H 2.07 2.63 0.38
H 0.27 2.01 1.89
H -0.97 1.82 3.71
H -4.23 0.76 2.71
C 0.98 0.79 0.24
O -0.24 -1.81 -2.72
O 1.87 -2.05 -1.94
H -1.87 2.98 2.71
H -2.71 2.04 3.96
H -3.89 1.74 1.28
H 0.99 -4.55 -2.28
H -1.56 -0.08 0.60
H -3.71 -0.02 1.21
C -1.25 0.66 1.32
C -3.58 0.86 1.85

Frequencies (harmonic, cm-1): 27, 40, 52, 66, 76, 94, 125, 161, 211, 230, 247, 270, 288, 319, 330, 365, 420, 456, 470, 520, 537, 583, 605, 633, 691, 700, 771, 803, 822, 872, 897, 900, 934, 964, 984, 989, 1018, 1037, 1070, 1086, 1096, 1119, 1128, 1171, 1177, 1184, 1234, 1255, 1269, 1306, 1336, 1343, 1388, 1395, 1408, 1449, 1469, 1479, 1481, 1488, 1492, 1498, 1514, 1522, 1534, 1630, 1653, 1694, 1817, 2975, 2986, 3066, 3086, 3087, 3132, 3134, 3143, 3163, 3177, 3182, 3184, 3196, 3210, 3214
Zero-point energy: 156.0 kcal/mol
Entropy at 298.15 K (vibrations below 60 cm^-1 counted as 60): 526.8 J/(mol K)
Rotational constants (GHz): 0.904, 0.307, 0.238

CC(=O)Oc1cccc(/C=C\N(C)C)c1, C12H15NO2

30
CC(=O)Oc1cccc(/C=C\N(C)C)c1
C 1.48 -1.27 -0.53
H 1.41 3.24 -0.00
H -1.97 2.58 2.82
C -0.16 -2.92 -0.09
H 0.12 -4.33 1.49
O -1.04 -2.25 -0.54
C 2.83 0.03 -1.99
C 1.31 1.12 -0.45
C 0.92 -0.13 0.02
C 2.43 -1.22 -1.53
H -0.51 3.56 1.23
H 0.19 -0.21 0.81
H -1.36 -4.57 0.51
C -0.37 2.57 0.79
C -2.43 2.20 1.91
C -2.00 1.05 -0.16
N -1.41 1.67 1.02
H -3.01 3.01 1.44
H -2.62 0.21 0.15
H -2.62 1.77 -0.71
H -1.24 0.67 -0.82
C -0.31 -4.30 0.49
C 2.28 1.19 -1.46
H -3.12 1.40 2.18
H 0.25 -5.00 -0.13
H 2.84 -2.14 -1.93
H 3.58 0.10 -2.77
C 0.78 2.37 0.11
H 2.61 2.15 -1.82
O 1.15 -2.53 -0.03

Frequencies (harmonic, cm-1): 34, 48, 51, 70, 84, 93, 124, 166, 187, 207, 240, 280, 295, 317, 331, 402, 411, 451, 486, 531, 538, 595, 615, 682, 705, 742, 749, 756, 810, 862, 901, 925, 945, 949, 976, 987, 1018, 1035, 1065, 1071, 1077, 1101, 1127, 1172, 1178, 1179, 1229, 1256, 1259, 1275, 1312, 1341, 1366, 1408, 1447, 1451, 1473, 1480, 1482, 1487, 1494, 1504, 1508, 1519, 1529, 1628, 1652, 1686, 1816, 2968, 2983, 3066, 3089, 3102, 3123, 3136, 3142, 3172, 3177, 3180, 3182, 3196, 3212, 3213
Zero-point energy: 156.0 kcal/mol
Entropy at 298.15 K (vibrations below 60 cm^-1 counted as 60): 524.0 J/(mol K)
Rotational constants (GHz): 0.744, 0.469, 0.310

S/C=C/c1ccncc1, C7H7NS

16
S/C=C/c1ccncc1
H -0.28 1.05 -1.89
C 0.74 1.28 0.52
C -1.14 -0.86 -1.87
C 0.00 -0.94 0.92
N 1.17 0.26 2.65
H 1.76 2.17 2.19
H 0.49 -1.66 2.88
H 0.85 2.16 -0.11
H -0.48 -1.86 0.63
H -1.41 0.31 -3.86
C 1.26 1.29 1.81
C -0.45 0.15 -1.32
S -1.82 -0.91 -3.48
H -1.34 -1.77 -1.32
C 0.09 0.15 0.04
C 0.55 -0.83 2.19

Frequencies (harmonic, cm-1): 20, 108, 129, 263, 284, 285, 383, 390, 524, 591, 677, 741, 793, 810, 848, 850, 876, 957, 979, 983, 1002, 1008, 1091, 1110, 1223, 1245, 1265, 1301, 1329, 1368, 1444, 1531, 1595, 1643, 1658, 2702, 3152, 3172, 3173, 3183, 3190, 3201
Zero-point energy: 75.9 kcal/mol
Entropy at 298.15 K (vibrations below 60 cm^-1 counted as 60): 381.4 J/(mol K)
Rotational constants (GHz): 5.379, 0.583, 0.526